Computed bond strengths (gas phase, 298.15 K, ±0.4 kcal/mol)

CC(N)C1CC1

{"bond": "C-H", "radicals_formed": "CC(N)C1[CH]C1 + hydrogen atom ([H])", "bond_dissociation_enthalpy_kcal_per_mol": 108.8}
{"bond": "C-H", "radicals_formed": "CC(N)[C]1CC1 + hydrogen atom ([H])", "bond_dissociation_enthalpy_kcal_per_mol": 107.1}
{"bond": "C-H", "radicals_formed": "[CH2]C(N)C1CC1 + hydrogen atom ([H])", "bond_dissociation_enthalpy_kcal_per_mol": 102.3}
{"bond": "N-H", "radicals_formed": "CC([NH])C1CC1 + hydrogen atom ([H])", "bond_dissociation_enthalpy_kcal_per_mol": 100.8}
{"bond": "C-C", "radicals_formed": "C[CH]N + [CH]1CC1", "bond_dissociation_enthalpy_kcal_per_mol": 92.3}
{"bond": "C-H", "radicals_formed": "C[C](N)C1CC1 + hydrogen atom ([H])", "bond_dissociation_enthalpy_kcal_per_mol": 90.8}
{"bond": "C-N", "radicals_formed": "C[CH]C1CC1 + amino radical ([NH2])", "bond_dissociation_enthalpy_kcal_per_mol": 84.8}
{"bond": "C-C", "radicals_formed": "methyl radical ([CH3]) + N[CH]C1CC1", "bond_dissociation_enthalpy_kcal_per_mol": 83.0}

CC(N)C1CO1

{"bond": "C-H", "radicals_formed": "CC(N)C1[CH]O1 + hydrogen atom ([H])", "bond_dissociation_enthalpy_kcal_per_mol": 103.8}
{"bond": "C-H", "radicals_formed": "CC(N)[C]1CO1 + hydrogen atom ([H])", "bond_dissociation_enthalpy_kcal_per_mol": 103.0}
{"bond": "C-H", "radicals_formed": "[CH2]C(N)C1CO1 + hydrogen atom ([H])", "bond_dissociation_enthalpy_kcal_per_mol": 102.5}
{"bond": "N-H", "radicals_formed": "CC([NH])C1CO1 + hydrogen atom ([H])", "bond_dissociation_enthalpy_kcal_per_mol": 101.1}
{"bond": "C-C", "radicals_formed": "C[CH]N + [CH]1CO1", "bond_dissociation_enthalpy_kcal_per_mol": 90.1}
{"bond": "C-H", "radicals_formed": "C[C](N)C1CO1 + hydrogen atom ([H])", "bond_dissociation_enthalpy_kcal_per_mol": 88.8}
{"bond": "C-N", "radicals_formed": "C[CH]C1CO1 + amino radical ([NH2])", "bond_dissociation_enthalpy_kcal_per_mol": 84.4}
{"bond": "C-C", "radicals_formed": "methyl radical ([CH3]) + N[CH]C1CO1", "bond_dissociation_enthalpy_kcal_per_mol": 80.4}